## Calculated enthalpies of isomers (gas phase, 298.15 K, ±0.3 kcal/mol)

### C6H13NO2

| isomer | enthalpy above the lowest of these (kcal/mol) |
| --- | --- |
| CCC[C@H](N)CC(=O)O | 0.0 |
| C[C@H](CCN)CC(=O)O | 2.1 |

### C6H13NSi

| isomer | enthalpy above the lowest of these (kcal/mol) |
| --- | --- |
| C#CC[C@H](CN)C[SiH3] | 50.1 |
| C[Si](C)(C)/C=C/C=N | 0.0 |
| CC#CC[SiH2]N(C)C | 33.1 |
| [SiH3][C@H]1N[C@@H]1C1CCC1 | 53.1 |

### C12H19NO5S2

| isomer | enthalpy above the lowest of these (kcal/mol) |
| --- | --- |
| CNC(=O)[C@H](O)C[C@H]1CS[C@H](C(=O)O[C@H](C=O)SC)C1 | 0.7 |
| CNC(=O)[C@H](O)C[C@H]1CS[C@@H](C(=O)O[C@H](C=O)SC)C1 | 0.0 |
| CNC(=O)[C@H](O)C[C@H]1CS[C@@H](C(=O)O[C@@H](C=O)SC)C1 | 3.0 |
| CNC(=O)[C@H](O)C[C@@H]1CS[C@H](C(=O)O[C@H](C=O)SC)C1 | 2.1 |

### C14H11NO2

| isomer | enthalpy above the lowest of these (kcal/mol) |
| --- | --- |
| N#Cc1ccc(C/C(O)=C/c2ccco2)cc1 | 0.0 |
| N#Cc1ccc(C/C(O)=C\c2ccco2)cc1 | 4.4 |